**Computed proton affinities of O=P(O)(O)OCC(O)C(F)(F)F (gas phase, 298.15 K, from a machine-learned potential, ±0.5 kcal/mol)**

ion formed: atom; proton affinity (kcal/mol)
- OC(COP(O)(O)=[OH+])C(F)(F)F: O; 206.6
- O=P(O)([OH2+])OCC(O)C(F)(F)F: O; 180.3
- O=P(O)(O)[OH+]CC(O)C(F)(F)F: O; 176.0